Calculated enthalpies of isomers (isolated molecules, 298.15 K, ±0.4 kcal/mol):

**C14H21ClN2O5S2**

isomer: enthalpy above the lowest of these (kcal/mol)
- COC(=O)[C@H]1[C@H]2C[C@@H]2[C@](Cl)(S(N)(=O)=O)[C@H]2CC[C@H](S)[C@H](C(N)=O)[C@H]12: 25.6
- COC(=O)[C@H]1[C@H]2C[C@@H]2[C@](Cl)(S(N)(=O)=O)[C@@H]2CC[C@@H](S)[C@H](C(N)=O)[C@@H]12: 25.1
- COC(=O)[C@H]1[C@H]2C[C@H]2[C@](Cl)(S(N)(=O)=O)[C@H]2CC[C@@H](S)[C@@H](C(N)=O)[C@H]12: 0.8
- COC(=O)[C@H]1[C@H]2C[C@H]2[C@](Cl)(S(N)(=O)=O)[C@H]2CC[C@@H](S)[C@H](C(N)=O)[C@H]12: 0.0

**C7H12O2S2**

- C[S@@](=O)/C(=C/[S@](C)=O)C1CC1: 59.2
- C=C[C@H](S/C=C/OC)[S@@](C)=O: 47.1
- C=C[C@H](S)OC/C=C/[S@@](C)=O: 46.7
- C=CO[C@H](/C=C/[S@@](C)=O)SC: 46.2
- CS[C@H]1C[C@@H]1/C=C/S(C)(=O)=O: 30.0
- CS/C=C(\C1CC1)S(C)(=O)=O: 28.5
- CS/C=C/[C@H]1C[C@H]1S(C)(=O)=O: 27.1
- C[S@](=O)CSC(=O)CC1CC1: 24.1
- C=C[C@H](C)S/C=C/S(C)(=O)=O: 23.5
- C=C(C)CSC(=O)C[S@](C)=O: 15.5
- C=C[C@H](OC(=O)CSC)SC: 2.1
- CSCOC(=S)CCC(C)=O: 0.0